Reaction enthalpies from bond strengths (calculated, gas phase, 298.15 K, bond dissociation enthalpies in kcal/mol, ±0.6 kcal/mol)

CC(=O)c1ccnc(Cc2ccccc2)c1 + methane (C) -> ethylbenzene (CCc1ccccc1) + CC(=O)c1ccncc1: ΔH 7.9 kcal/mol
  broken: C-C in CC(=O)c1ccnc(Cc2ccccc2)c1 88.2, C-H in methane (C) 104.7
  formed: C-C in ethylbenzene (CCc1ccccc1) 77.5, C-H in CC(=O)c1ccncc1 107.5